**Heats of reaction (computed, isolated molecules, 298.15 K, machine-learned potential, ±0.5 kcal/mol)**

reaction: type, ΔH (kcal/mol), Gibbs energy of reaction (kcal/mol), log10 K
CC(C)(C)CC=O + water (O) ⇌ CC(C)(C)CC(O)O: hydration of the carbonyl group, -6.1, 5.4, -3.9
CC(C)(C)CC=O + methylamine (CN) ⇌ CN=CCC(C)(C)C + water (O): imine formation with methylamine, -5.1, -4.1, 3.0